Bond dissociation enthalpy by substituent (calculated, gas phase, 298.15 K, from a machine-learned potential, ±2 kJ/mol)

{"substituent": "dimethylamino", "molecule": "CN(C)C(C#N)CBr", "product": "CN(C)C(C#N)[CH]Br + [H]", "bond_dissociation_enthalpy_kj_per_mol": 414}
{"substituent": "methyl", "molecule": "CC(C#N)CBr", "product": "CC(C#N)[CH]Br + [H]", "bond_dissociation_enthalpy_kj_per_mol": 417}
{"substituent": "4-chlorophenyl", "molecule": "N#CC(CBr)c1ccc(Cl)cc1", "product": "N#CC([CH]Br)c1ccc(Cl)cc1 + [H]", "bond_dissociation_enthalpy_kj_per_mol": 417}
{"substituent": "vinyl", "molecule": "C=CC(C#N)CBr", "product": "C=CC(C#N)[CH]Br + [H]", "bond_dissociation_enthalpy_kj_per_mol": 418}
{"substituent": "aminomethyl", "molecule": "N#CC(CN)CBr", "product": "N#CC([CH]Br)CN + [H]", "bond_dissociation_enthalpy_kj_per_mol": 418}
{"substituent": "allyl", "molecule": "C=CCC(C#N)CBr", "product": "C=CCC(C#N)[CH]Br + [H]", "bond_dissociation_enthalpy_kj_per_mol": 419}
{"substituent": "methoxymethyl", "molecule": "COCC(C#N)CBr", "product": "COCC(C#N)[CH]Br + [H]", "bond_dissociation_enthalpy_kj_per_mol": 419}
{"substituent": "carbamoyl", "molecule": "N#CC(CBr)C(N)=O", "product": "N#CC([CH]Br)C(N)=O + [H]", "bond_dissociation_enthalpy_kj_per_mol": 421}

{"substituent": "trifluoromethoxy", "molecule": "CC#CC(F)COC(F)(F)F", "product": "CC#C[CH]COC(F)(F)F + [F]", "bond_dissociation_enthalpy_kj_per_mol": 417}
{"substituent": "methoxy", "molecule": "CC#CC(F)COC", "product": "CC#C[CH]COC + [F]", "bond_dissociation_enthalpy_kj_per_mol": 419}
{"substituent": "difluoromethyl", "molecule": "CC#CC(F)CC(F)F", "product": "CC#C[CH]CC(F)F + [F]", "bond_dissociation_enthalpy_kj_per_mol": 419}
{"substituent": "H", "molecule": "CC#CC(C)F", "product": "CC#C[CH]C + [F]", "bond_dissociation_enthalpy_kj_per_mol": 422}
{"substituent": "vinyl", "molecule": "C=CCC(F)C#CC", "product": "C=CC[CH]C#CC + [F]", "bond_dissociation_enthalpy_kj_per_mol": 422}
{"substituent": "4-chlorophenyl", "molecule": "CC#CC(F)Cc1ccc(Cl)cc1", "product": "CC#C[CH]Cc1ccc(Cl)cc1 + [F]", "bond_dissociation_enthalpy_kj_per_mol": 422}
{"substituent": "4-aminophenyl", "molecule": "CC#CC(F)Cc1ccc(N)cc1", "product": "CC#C[CH]Cc1ccc(N)cc1 + [F]", "bond_dissociation_enthalpy_kj_per_mol": 423}

{"substituent": "2-furyl", "molecule": "FC(F)C(c1ccccc1)c1ccco1", "product": "FC(F)[C](c1ccccc1)c1ccco1 + [H]", "bond_dissociation_enthalpy_kj_per_mol": 340}
{"substituent": "4-cyanophenyl", "molecule": "N#Cc1ccc(C(c2ccccc2)C(F)F)cc1", "product": "N#Cc1ccc([C](c2ccccc2)C(F)F)cc1 + [H]", "bond_dissociation_enthalpy_kj_per_mol": 357}
{"substituent": "phenoxy", "molecule": "FC(F)C(Oc1ccccc1)c1ccccc1", "product": "FC(F)[C](Oc1ccccc1)c1ccccc1 + [H]", "bond_dissociation_enthalpy_kj_per_mol": 370}
{"substituent": "cyclopropyl", "molecule": "FC(F)C(c1ccccc1)C1CC1", "product": "FC(F)[C](c1ccccc1)C1CC1 + [H]", "bond_dissociation_enthalpy_kj_per_mol": 373}
{"substituent": "carboxy", "molecule": "O=C(O)C(c1ccccc1)C(F)F", "product": "O=C(O)[C](c1ccccc1)C(F)F + [H]", "bond_dissociation_enthalpy_kj_per_mol": 374}
{"substituent": "H", "molecule": "FC(F)Cc1ccccc1", "product": "FC(F)[CH]c1ccccc1 + [H]", "bond_dissociation_enthalpy_kj_per_mol": 384}